## Calculated bonds broken and formed (isolated molecules, 298.15 K, bond dissociation enthalpies in kJ/mol, from a machine-learned potential, ±2 kJ/mol)

C=CCC#CCC1CC1 + S -> C=CCC#CCS + C1CC1
Broken: C-C in C=CCC#CCC1CC1 367, S-H in S 380
Formed: C-S in C=CCC#CCS 259, C-H in C1CC1 455
ΔH = 747 - 714 = 33 kJ/mol

CSN1CCC(CN)C1 + O -> NCO + CSN1CCCC1
Broken: C-C in CSN1CCC(CN)C1 335, O-H in O 496
Formed: C-O in NCO 387, C-H in CSN1CCCC1 404
ΔH = 831 - 791 = 40 kJ/mol

CNCc1nnno1 + N -> CN + NCc1nnno1
Broken: C-N in CNCc1nnno1 350, N-H in N 449
Formed: C-N in CN 352, N-H in NCc1nnno1 428
ΔH = 799 - 780 = 19 kJ/mol

OCC1CN1[SiH3] + S -> OCS + [SiH3]N1CC1
Broken: C-C in OCC1CN1[SiH3] 391, S-H in S 380
Formed: C-S in OCS 305, C-H in [SiH3]N1CC1 431
ΔH = 771 - 736 = 35 kJ/mol

c1ccn(C2CO2)c1 + F -> FC1CO1 + c1cc[nH]c1
Broken: C-N in c1ccn(C2CO2)c1 363, F-H in F 570
Formed: C-F in FC1CO1 512, N-H in c1cc[nH]c1 398
ΔH = 933 - 910 = 23 kJ/mol